# C11H28Si11: pieces of the silicon carbide lattice with hydrogen on every open bond (±0.5 kJ/mol), computed

| isomer | length × width × height (Å) | relative energy (kJ/mol) |
| --- | --- | --- |
| A | 9.5 × 7.1 × 5.8 | 0 |
| B | 10.2 × 7.0 × 5.5 | 2 |

Isomer A (Å):
C (-3.23, -1.08, 1.09); Si (-2.18, -2.18, 2.18); Si (-2.17, 0.00, -0.00); C (-1.06, -3.25, 1.12); C (-1.05, -1.05, -1.08); C (-1.06, -1.12, 3.25); C (-1.06, 1.07, 1.06); Si (0.00, -4.37, 2.18); Si (0.01, -2.19, -0.01); Si (0.01, -2.18, 4.35); Si (-0.00, 0.04, -2.17); Si (0.01, -0.02, 2.16); Si (0.00, 2.19, 0.01); C (1.08, -5.45, 1.10); C (1.07, -3.32, -1.05); C (1.07, -3.25, 3.25); C (1.10, -1.10, 1.08); C (1.07, 1.09, -1.06); Si (2.18, -4.41, -0.01); Si (2.18, -2.20, 2.16); Si (2.17, 0.02, 0.02); C (3.23, -3.32, 1.09); H (-3.88, -1.71, 0.46); H (-3.88, -0.46, 1.71); H (-3.04, -3.03, 3.04); H (-3.02, 0.86, -0.86); H (-1.70, -3.88, 0.48); H (-1.68, -1.69, -1.72); H (-1.68, -0.47, 3.87); H (-1.69, 1.69, 1.72); H (-0.87, -5.21, 3.04); H (0.86, -1.33, 5.22); H (-0.84, -3.02, 5.23); H (0.85, -0.77, -3.08); H (-0.86, 0.90, -3.02); H (0.87, 0.84, 3.02); H (0.85, 3.06, 0.86); H (-0.85, 3.07, -0.83); H (0.45, -6.10, 0.49); H (1.69, -6.10, 1.73); H (0.42, -3.96, -1.66); H (1.68, -2.74, -1.75); H (1.71, -3.88, 3.87); H (1.72, 1.73, -1.69); H (3.03, -5.27, -0.86); H (3.04, -1.34, 3.01); H (3.02, 0.87, 0.89); H (3.07, -0.78, -0.84); H (3.85, -3.95, 1.75); H (3.92, -2.73, 0.48)


# C14H32Si12: pieces of the silicon carbide lattice with hydrogen on every open bond (machine-learned potential, ±0.005 eV)

| isomer | length × width × height (Å) | relative energy (eV) |
| --- | --- | --- |
| A | 8.6 × 8.2 × 7.8 | 0.00 |
| B | 9.5 × 8.6 × 6.1 | 0.01 |

Isomer A (Å):
C (-3.23, -1.09, 1.08); Si (-2.17, -2.18, 2.17); Si (-2.17, -0.00, -0.01); C (-1.05, -3.24, 1.11); C (-1.05, -1.06, -1.08); C (-1.06, -1.11, 3.24); C (-1.06, 1.07, 1.06); Si (0.01, -4.36, 2.18); Si (0.02, -2.18, -0.00); Si (0.01, -2.17, 4.36); Si (-0.02, 0.02, -2.19); Si (0.01, 0.01, 2.17); Si (-0.03, 2.19, -0.03); C (1.10, -5.43, 1.10); C (1.09, -3.31, -1.04); C (1.07, -3.24, 3.25); C (1.12, -1.08, 1.08); C (1.09, -1.09, 5.44); C (1.05, 1.09, -1.09); C (1.08, 1.05, 3.31); Si (2.20, -4.39, 0.01); Si (2.20, -2.17, 2.18); Si (2.15, 0.03, -0.02); Si (2.19, 0.01, 4.40); C (3.25, -3.30, 1.11); C (3.24, -1.09, 3.31); H (-3.88, -1.71, 0.46); H (-3.88, -0.47, 1.70); H (-3.03, -3.04, 3.03); H (-3.02, 0.85, -0.87); H (-1.68, -3.87, 0.47); H (-1.68, -1.71, -1.70); H (-1.69, -0.47, 3.86); H (-1.69, 1.70, 1.70); H (-0.85, -5.21, 3.04); H (-0.86, -3.03, 5.21); H (0.83, -0.79, -3.10); H (-0.89, 0.87, -3.05); H (0.82, 3.10, 0.79); H (-0.90, 3.04, -0.88); H (0.47, -6.09, 0.49); H (1.71, -6.08, 1.74); H (0.44, -3.94, -1.65); H (1.70, -2.72, -1.74); H (1.71, -3.87, 3.88); H (0.46, -0.47, 6.09); H (1.70, -1.72, 6.09); H (1.69, 1.72, -1.72); H (0.42, 1.66, 3.94); H (1.69, 1.75, 2.72); H (3.06, -5.25, -0.85); H (3.04, 0.90, 0.80); H (3.05, -0.79, -0.88); H (3.04, 0.87, 5.25); H (3.86, -3.92, 1.76); H (3.93, -2.70, 0.50); H (3.86, -1.74, 3.94); H (3.92, -0.48, 2.71)


# H28Si22: pieces of the silicon lattice with hydrogen on every open bond (machine-learned potential, ±0.5 kJ/mol)

| isomer | length × width × height (Å) | relative energy (kJ/mol) |
| --- | --- | --- |
| A | 10.6 × 10.1 × 6.9 | 0 |
| B | 11.7 × 8.2 × 6.9 | 4 |
| C | 12.0 × 8.5 × 6.2 | 9 |

Isomer A (Å):
50
H28Si22
Si     -5.412     -0.013      2.711
Si     -4.059     -1.353      1.360
Si     -4.073      1.341      4.062
Si     -2.696     -2.700      2.698
Si     -2.691     -0.018      0.017
Si     -2.716     -0.005      5.401
Si     -2.717      2.681      2.714
Si     -1.345     -4.065      1.368
Si     -1.342     -1.352     -1.346
Si     -1.358     -1.358      4.068
Si     -1.355      1.350      1.363
Si      0.005     -5.411      2.715
Si     -0.010     -2.698      0.022
Si     -0.002     -2.711      5.403
Si      0.005     -0.002     -2.693
Si     -0.016     -0.017      2.704
Si     -0.003      2.686      0.006
Si      1.351     -4.066      4.068
Si      1.353     -1.354      1.364
Si      1.350      1.350     -1.348
Si      2.687     -2.709      2.719
Si      2.687      0.000      0.008
H      -6.286      0.834      1.865
H      -6.273     -0.870      3.560
H      -4.896     -2.221      0.491
H      -4.935      2.197      4.916
H      -3.549     -3.549      3.572
H      -3.538      0.859     -0.835
H      -1.858      0.840      6.266
H      -3.552     -0.864      6.273
H      -1.862      3.548      3.560
H      -3.554      3.551      1.854
H      -2.210     -4.905      0.499
H      -2.209     -2.219     -2.187
H       0.857     -6.275      1.863
H      -0.842     -6.284      3.562
H       0.869     -3.548     -0.825
H       0.840     -1.850      6.267
H      -0.858     -3.548      6.278
H       0.857     -0.849     -3.561
H      -0.846      0.846     -3.561
H       0.843      0.841      3.565
H       0.836      3.558      0.862
H      -0.865      3.552     -0.833
H       2.208     -4.925      4.925
H       2.207      2.207     -2.206
H       3.553     -1.850      3.562
H       3.560     -3.546      1.862
H       3.556      0.841      0.866
H       3.556     -0.859     -0.832


# Molecules with the same frame of different elements

| molecule | mean bond, hydrogen included (Å) | length (Å) |
| --- | --- | --- |
| Ge18H24 | 1.97 | 10.4 |
| C8H24Si10 | 1.61 | 8.6 |
| C18H24 | 1.31 | 6.8 |
| H24Si18 | 1.91 | 10.1 |
| Ge8Si10H24 | 1.94 | 10.3 |